# Conformers, calculated (gas phase, atoms numbered as in the SMILES, hydrogens last, machine-learned potential, ±0.1 kcal/mol)

## NCCC(=S)OCc1cccs1

conformer	shape	ΔE (kcal/mol)
1	H13-N1-C2-C3 61°; N1-C2-C3-C4 66°; C2-C3-C4-S5 -97°; C3-C4-O6-C7 -177°; C4-O6-C7-C8 -180°	0.00
2	H13-N1-C2-C3 -59°; N1-C2-C3-C4 -179°; C2-C3-C4-S5 -92°; C3-C4-O6-C7 -170°; C4-O6-C7-C8 87°	0.38
3	H13-N1-C2-C3 174°; N1-C2-C3-C4 -59°; C2-C3-C4-S5 -69°; C3-C4-O6-C7 -177°; C4-O6-C7-C8 179°	0.51
4	H13-N1-C2-C3 -59°; N1-C2-C3-C4 -179°; C2-C3-C4-S5 98°; C3-C4-O6-C7 176°; C4-O6-C7-C8 -179°	0.53
5	H13-N1-C2-C3 65°; N1-C2-C3-C4 -81°; C2-C3-C4-S5 -123°; C3-C4-O6-C7 -178°; C4-O6-C7-C8 179°	0.72

## CC/C=C/[C@]1(CCO)C[C@@H]2OCN[C@@H]2S1

conformer	shape	ΔE (kcal/mol)
1	C1-C2-C3-C4 -118°; C3-C4-C5-C6 -104°; C4-C5-C6-C7 60°; C5-C6-C7-O8 -80°; C6-C7-O8-H27 63°	0.00
2	C1-C2-C3-C4 0°; C3-C4-C5-C6 -101°; C4-C5-C6-C7 63°; C5-C6-C7-O8 178°; C6-C7-O8-H27 179°	1.02
3	C1-C2-C3-C4 -118°; C3-C4-C5-C6 119°; C4-C5-C6-C7 -69°; C5-C6-C7-O8 -80°; C6-C7-O8-H27 -179°	2.07
4	C1-C2-C3-C4 -118°; C3-C4-C5-C6 -127°; C4-C5-C6-C7 62°; C5-C6-C7-O8 -72°; C6-C7-O8-H27 65°	2.08
5	C1-C2-C3-C4 1°; C3-C4-C5-C6 -125°; C4-C5-C6-C7 62°; C5-C6-C7-O8 -73°; C6-C7-O8-H27 65°	2.21

## COc1nc(C(C)C)sc1[Si@](C)(CCCO)C[P@](C)C[C@@H](C)CF

conformer	shape	ΔE (kcal/mol)
1	C1-O2-C3-N4 -9°; N4-C5-C6-C7 -168°; S9-C10-Si11-C12 14°; C10-Si11-C13-C14 -53°; Si11-C13-C14-C15 -66°	0.00
2	C1-O2-C3-N4 1°; N4-C5-C6-C7 64°; S9-C10-Si11-C12 126°; C10-Si11-C13-C14 -160°; Si11-C13-C14-C15 -60°	1.47
3	C1-O2-C3-N4 -2°; N4-C5-C6-C7 171°; S9-C10-Si11-C12 -11°; C10-Si11-C13-C14 36°; Si11-C13-C14-C15 55°	1.74
4	C1-O2-C3-N4 3°; N4-C5-C6-C7 -67°; S9-C10-Si11-C12 -19°; C10-Si11-C13-C14 53°; Si11-C13-C14-C15 180°	1.81
5	C1-O2-C3-N4 3°; N4-C5-C6-C7 -120°; S9-C10-Si11-C12 -112°; C10-Si11-C13-C14 -73°; Si11-C13-C14-C15 54°	3.74

## COC(=O)[C@H]1CCCN[C@H]2CCC[C@H](C)[C@H]21

conformer	shape	ΔE (kcal/mol)
1	C1-O2-C3-O4 1°; O2-C3-C5-C6 87°; N9 on C10 axial; C15 on C14 equatorial; C5 on C16 equatorial; hydrogen bond N9-H···O4 2.23 Å	0.00
2	C1-O2-C3-O4 -1°; O2-C3-C5-C6 175°; N9 on C10 axial; C15 on C14 equatorial; C5 on C16 equatorial	0.08
3	C1-O2-C3-O4 0°; O2-C3-C5-C6 10°; N9 on C10 axial; C15 on C14 equatorial; C5 on C16 equatorial	0.49
4	C1-O2-C3-O4 -3°; O2-C3-C5-C6 130°; N9 on C10 equatorial; C15 on C14 axial; C5 on C16 axial; hydrogen bond N9-H···O4 2.25 Å	1.92

## COC(=O)[C@H]1CCCN[C@H]2CCC[C@H](C)[C@@H]21

conformer	shape	ΔE (kcal/mol)
1	C1-O2-C3-O4 1°; O2-C3-C5-C6 103°; N9 on C10 equatorial; C15 on C14 axial; C5 on C16 equatorial	0.00
2	C1-O2-C3-O4 0°; O2-C3-C5-C6 -69°; N9 on C10 equatorial; C15 on C14 axial; C5 on C16 equatorial	0.17
3	C1-O2-C3-O4 1°; O2-C3-C5-C6 -60°; N9 on C10 equatorial; C15 on C14 axial; C5 on C16 equatorial	0.46
4	C1-O2-C3-O4 1°; O2-C3-C5-C6 -55°; N9 on C10 equatorial; C15 on C14 axial; C5 on C16 equatorial	1.32

## COC(=O)[C@H]1CCCN[C@H]2CCC[C@@H](C)[C@H]21

conformer	shape	ΔE (kcal/mol)
1	C1-O2-C3-O4 2°; O2-C3-C5-C6 11°; N9 on C10 equatorial; C15 on C14 equatorial; C5 on C16 axial	0.00
2	C1-O2-C3-O4 -2°; O2-C3-C5-C6 163°; N9 on C10 axial; C15 on C14 axial; C5 on C16 equatorial	0.16
3	C1-O2-C3-O4 -4°; O2-C3-C5-C6 173°; N9 on C10 equatorial; C15 on C14 equatorial; C5 on C16 axial	0.76
4	C1-O2-C3-O4 -2°; O2-C3-C5-C6 127°; N9 on C10 equatorial; C15 on C14 equatorial; C5 on C16 axial	1.12
5	C1-O2-C3-O4 1°; O2-C3-C5-C6 -23°; N9 on C10 axial; C15 on C14 axial; C5 on C16 equatorial	1.20